Bonds broken and formed, computed (isolated molecules, 298.15 K, bond dissociation enthalpies in kJ/mol, from a machine-learned potential, ±3 kJ/mol)

CCC(=O)Nc1cccc(C(C)(C)C)c1 + BrBr (bromine) → CBr (bromomethane) + CC(C)(C)c1cccc(NC(=O)CBr)c1; broken C-C in CCC(=O)Nc1cccc(C(C)(C)C)c1 359.6, Br-Br in BrBr (bromine) 192.5; formed C-Br in CBr (bromomethane) 293.5, C-Br in CC(C)(C)c1cccc(NC(=O)CBr)c1 275.7; ΔH 552.1 - 569.2 = -17.1 kJ/mol